Computed positions (Å) and forces (eV/Å, ±0.009), distorted molecules. Atoms in the order of the SMILES, hydrogens last

C[Si](C)(C)C/C(CCl)=N\O:

Energy above the relaxed shape: 6.78 eV

{"atoms": ["C", "Si", "C", "C", "C", "C", "C", "Cl", "N", "O", "H", "H", "H", "H", "H", "H", "H", "H", "H", "H", "H", "H", "H", "H"],
 "positions": [[0.26, 1.04, -2.22], [-0.22, 0.67, -0.43], [-0.14, 2.37, 0.18], [-1.65, 0.32, -0.18], [1.07, -0.3, 0.27], [0.46, -1.44, 0.9], [0.71, -2.83, 0.32], [0.15, -2.94, -1.5], [-0.04, -1.43, 1.96], [-0.09, -0.26, 2.69], [-0.48, 1.61, -2.73], [0.2, 0.11, -2.74], [1.29, 1.42, -2.59], [-0.02, 2.57, 1.34], [1.07, 3.05, 0.09], [-0.61, 3.26, -0.32], [-1.84, -0.81, -0.74], [-2.06, 0.3, 0.92], [-2.58, 0.72, -0.8], [1.7, 0.3, 1.1], [1.95, -0.5, -0.44], [0.31, -3.62, 0.85], [1.81, -2.99, 0.13], [-0.58, -0.44, 3.43]],
 "forces": [[1.59, -0.73, -0.62], [14.13, 7.7, -5.07], [4.93, 5.59, 2.79], [-19.23, -7.45, 1.16], [5.15, 1.03, 1.17], [5.12, -2.06, -7.35], [1.59, 1.79, -2.63], [0.06, 0.14, 1.54], [-5.22, -1.87, 9.51], [2.3, 1.76, -3.6], [-0.85, 1.06, -0.32], [-0.04, -1.22, -0.63], [-1.46, -0.28, 1.34], [-1.29, -0.51, -1.78], [-2.63, -2.44, -0.33], [-0.51, -1.19, 0.6], [0.56, 2.18, 2.06], [0.98, -0.34, -2.18], [2.26, 0.16, 1.22], [-1.79, -0.97, -1.48], [-1.75, -0.22, 0.63], [-1.06, -1.23, 0.84], [-1.02, 0.3, 0.57], [-1.81, -1.2, 2.58]]}

Cc1cccnc1[N+](=O)[O-]:

Energy above the relaxed shape: 1.46 eV

{"atoms": ["C", "C", "C", "C", "C", "N", "C", "N", "O", "O", "H", "H", "H", "H", "H", "H"],
 "positions": [[-1.61, -1.08, 0.81], [-0.44, -0.33, 0.01], [-0.12, -0.75, -1.27], [0.79, 0.02, -1.99], [1.67, 0.95, -1.28], [1.46, 1.22, -0.03], [0.36, 0.62, 0.57], [0.21, 1.03, 2.01], [-0.91, 1.28, 2.3], [1.14, 0.97, 2.62], [-1.23, -1.25, 1.79], [-1.85, -1.96, 0.29], [-2.41, -0.44, 0.92], [-0.72, -1.46, -1.78], [1.16, -0.32, -2.99], [2.4, 1.39, -1.81]],
 "forces": [[3.76, 1.69, -0.64], [-1.88, -1.32, 1.98], [0.32, 2.02, -1.43], [2.58, -0.8, 0.1], [-4.67, -3.11, -0.14], [-1.45, -0.18, 1.99], [2.01, 1.06, -1.08], [-5.11, -1.3, -8.16], [-3.08, 1.09, 1.69], [8.14, 0.02, 6.49], [0.08, -0.56, 0.59], [-0.43, -1.41, -0.67], [-1.87, 1.31, 0.0], [-0.19, -0.68, -0.1], [-0.83, 0.54, 0.75], [2.61, 1.63, -1.36]]}